Conformers of NC[SiH2]CBr (computed, gas phase, atoms numbered as in the SMILES, hydrogens last, from a machine-learned potential, ±0.4 kJ/mol)

{"conformer": "1", "shape": "H6-N1-C2-Si3 -171°; N1-C2-Si3-C4 64°; C2-Si3-C4-Br5 66°", "energy_above_the_lowest_kj_per_mol": 0.0}
{"conformer": "2", "shape": "H6-N1-C2-Si3 176°; N1-C2-Si3-C4 -61°; C2-Si3-C4-Br5 178°", "energy_above_the_lowest_kj_per_mol": 2.7}
{"conformer": "3", "shape": "H6-N1-C2-Si3 -66°; N1-C2-Si3-C4 169°; C2-Si3-C4-Br5 59°", "energy_above_the_lowest_kj_per_mol": 4.1}
{"conformer": "4", "shape": "H6-N1-C2-Si3 -67°; N1-C2-Si3-C4 171°; C2-Si3-C4-Br5 -61°", "energy_above_the_lowest_kj_per_mol": 4.3}
{"conformer": "5", "shape": "H6-N1-C2-Si3 179°; N1-C2-Si3-C4 -80°; C2-Si3-C4-Br5 61°", "energy_above_the_lowest_kj_per_mol": 4.9}